**Reaction enthalpies from bond strengths (calculated, gas phase, 298.15 K, bond dissociation enthalpies in kJ/mol, ±1.9 kJ/mol)**

CCC(=S)OC + hydrogen peroxide (OO) -> COC(=S)CCO + water (O)
Broken: C-H in CCC(=S)OC 427.4, O-O in hydrogen peroxide (OO) 209.5
Formed: C-O in COC(=S)CCO 406.0, H-O in water (O) 496.4
ΔH = 636.9 - 902.4 = -265.5 kJ/mol